Calculated proton affinities of CCC=CC(C)=O (isolated molecules, 298.15 K, from a machine-learned potential, ±1.8 kJ/mol)

| ion formed | atom | proton affinity (kJ/mol) |
| --- | --- | --- |
| CCC=CC(C)=[OH+] | O | 863 |